Calculated bonds broken and formed (gas phase, 298.15 K, bond dissociation enthalpies in kcal/mol, ±0.6 kcal/mol):

C#Cc1cccc(C=CCC=C)c1 + ClCl (chlorine) → C=CCl (vinyl chloride) + C#Cc1cccc(C=CCCl)c1
Broken: C-C in C#Cc1cccc(C=CCC=C)c1 81.4, Cl-Cl in ClCl (chlorine) 57.8
Formed: C-Cl in C=CCl (vinyl chloride) 94.6, C-Cl in C#Cc1cccc(C=CCCl)c1 65.1
ΔH = 139.2 - 159.7 = -20.5 kcal/mol